## Calculated deprotonation enthalpies of C=CC(F)CS (gas phase, 298.15 K, from a machine-learned potential, ±1.8 kJ/mol)

ion formed	atom	deprotonation enthalpy (kJ/mol)
C=CC(F)C[S-]	S	1446